# Conformers of CP(C)c1cccc(CC#N)c1 (calculated, gas phase, atoms numbered as in the SMILES, hydrogens last, machine-learned potential, ±0.4 kJ/mol)

conformer: shape | ΔE (kJ/mol)
- 1: C1-P2-C4-C5 -4°; C7-C8-C9-C10 2° | 0.00
- 2: C1-P2-C4-C5 -10°; C7-C8-C9-C10 94° | 1.63
- 3: C1-P2-C4-C5 49°; C7-C8-C9-C10 83° | 1.86
- 4: C1-P2-C4-C5 131°; C7-C8-C9-C10 97° | 1.89